Calculated reaction energies (isolated molecules, 298.15 K, ±2 kJ/mol):

reaction	type	ΔH (kJ/mol)
CC(C)(C=O)CCl + water, O ⇌ CC(C)(CCl)C(O)O	hydration of the carbonyl group	-33
CC(C)(C=O)CCl + methane, C ⇌ CC(C)CCl + acetaldehyde, CC=O	exchange of groups with methane	15
CC(C)(C=O)CF + chlorine, ClCl ⇌ CC(C)(C=O)C(F)Cl + hydrogen chloride, Cl	chlorination of a saturated carbon	-124
CC(C)(C=O)CF + chlorine, ClCl ⇌ CC(C=O)(CF)CCl + hydrogen chloride, Cl	chlorination of a saturated carbon	-115
CC(C)(C=O)CO + water, O ⇌ CC(C)(CO)C(O)O	hydration of the carbonyl group	-31
CC(C)(C=O)CO ⇌ CC(C)(C=O)C=O + hydrogen, [H][H]	loss of hydrogen from the alcohol	86
CC(C)(C=O)C[N+](=O)[O-] + methanol, CO ⇌ COC(O)C(C)(C)C[N+](=O)[O-]	addition of methanol to the carbonyl group	-53
CC(C)(C=O)C[N+](=O)[O-] + chlorine, ClCl ⇌ CC(C)(C=O)C(Cl)[N+](=O)[O-] + hydrogen chloride, Cl	chlorination of a saturated carbon	-99
CC(C)(CBr)C(=O)O + chlorine, ClCl ⇌ CC(CCl)(CBr)C(=O)O + hydrogen chloride, Cl	chlorination of a saturated carbon	-117
CC(C)(CBr)C(=O)O + hydrogen chloride, Cl ⇌ CC(C)(CCl)C(=O)O + hydrogen bromide, Br	exchange of bromine for chlorine	10
CC(C)(CBr)C1CC1 + ammonia, N ⇌ CC(C)(CN)C1CC1 + hydrogen bromide, Br	exchange of bromine for amino	25
CC(C)(CBr)C1CC1 + methane, C ⇌ isopropylcyclopropane, CC(C)C1CC1 + bromoethane, CCBr	exchange of groups with methane	17
CC(C)(CBr)[N+](=O)[O-] + chlorine, ClCl ⇌ CC(CCl)(CBr)[N+](=O)[O-] + hydrogen chloride, Cl	chlorination of a saturated carbon	-110
CC(C)(CBr)[N+](=O)[O-] + hydrogen chloride, Cl ⇌ CC(C)(CCl)[N+](=O)[O-] + hydrogen bromide, Br	exchange of bromine for chlorine	9
CC(C)(CC#N)C(=O)O ⇌ CC(C)CC#N + carbon dioxide, O=C=O	loss of carbon dioxide	-26
CC(C)(CC#N)C(=O)O + methylamine, CN ⇌ CNC(=O)C(C)(C)CC#N + water, O	condensation of the acid with methylamine	-28
CC(C)(CC#N)C1CC1 + hydrogen, [H][H] ⇌ CC(C)C(C)(C)CC#N	opening of the three-membered ring with hydrogen	-150
CC(C)(CC#N)C1CC1 + methane, C ⇌ isopropylcyclopropane, CC(C)C1CC1 + CCC#N	exchange of groups with methane	21
CC(C)(CC#N)[N+](=O)[O-] + methane, C ⇌ ethane, CC + CC(CC#N)[N+](=O)[O-]	exchange of groups with methane	29
CC(C)(CC#N)[N+](=O)[O-] + 3 hydrogen, [H][H] ⇌ CC(C)(N)CC#N + 2 water, O	reduction of the nitro group with hydrogen	-443
CC(C)(CC=O)C(=O)O + hydrogen cyanide, C#N ⇌ CC(C)(CC(O)C#N)C(=O)O	addition of hydrogen cyanide to the carbonyl group	-58
CC(C)(CC=O)C(=O)O + hydrogen, [H][H] ⇌ CC(C)(CCO)C(=O)O	hydrogenation of the C=O bond	-73
CC(C)(CC=O)C1CC1 + chlorine, ClCl ⇌ CC(C)(CC=O)C1CC1Cl + hydrogen chloride, Cl	chlorination of a saturated carbon	-118
CC(C)(CC=O)C1CC1 + hydrogen, [H][H] ⇌ CC(C)(CCO)C1CC1	hydrogenation of the C=O bond	-70